Geometry (calculated, isolated molecules, Å, at the energy minimum):

Cc1cccc2c1CCC[C@@H]2B(O)O, C11H15BO2

Rotational constants (GHz): 1.127, 0.553, 0.428

29
C11H15BO2
C 2.076 1.899 1.746
C 1.293 0.630 1.560
C 1.191 -0.278 2.609
C 0.488 -1.467 2.453
C -0.117 -1.747 1.237
C -0.035 -0.849 0.167
C 0.669 0.350 0.330
C 0.814 1.334 -0.809
C -0.122 1.066 -1.981
C -0.158 -0.418 -2.312
C -0.748 -1.181 -1.124
B -2.316 -0.942 -1.002
O -2.962 -0.759 0.184
O -3.060 -0.940 -2.144
H 1.439 2.779 1.647
H 2.867 1.992 1.001
H 2.533 1.925 2.733
H 1.673 -0.055 3.552
H 0.422 -2.172 3.270
H -0.649 -2.681 1.101
H 1.851 1.298 -1.161
H 0.663 2.349 -0.437
H 0.197 1.652 -2.843
H -1.133 1.400 -1.730
H 0.857 -0.769 -2.515
H -0.758 -0.601 -3.202
H -0.631 -2.256 -1.302
H -2.353 -0.755 0.928
H -3.991 -0.805 -1.955

Cc1cccc2c1N[C@@H](OC(F)(F)F)C[C@@H](C(=O)O)[C@H]2NO, C13H15F3N2O4

Rotational constants (GHz): 0.326, 0.240, 0.159

37
C13H15F3N2O4
C -1.076 -0.348 3.335
C 0.095 0.154 2.536
C 1.288 0.490 3.170
C 2.379 0.955 2.449
C 2.268 1.121 1.076
C 1.085 0.811 0.410
C 0.007 0.302 1.144
N -1.196 -0.028 0.466
C -1.088 -1.127 -0.487
O -2.412 -1.678 -0.600
C -2.568 -2.911 -0.106
F -2.245 -2.988 1.195
F -3.833 -3.257 -0.239
F -1.813 -3.817 -0.736
C -0.689 -0.684 -1.873
C 0.716 -0.102 -1.955
C 1.009 0.232 -3.405
O 0.280 0.010 -4.334
O 2.231 0.782 -3.560
C 0.972 1.126 -1.064
N -0.046 2.128 -1.388
O 0.342 3.349 -0.733
H -1.935 0.322 3.254
H -1.396 -1.339 3.009
H -0.813 -0.412 4.388
H 1.359 0.376 4.244
H 3.300 1.206 2.956
H 3.096 1.524 0.509
H -1.926 -0.259 1.124
H -0.409 -1.903 -0.116
H -0.753 -1.547 -2.534
H -1.419 0.044 -2.226
H 1.451 -0.860 -1.664
H 2.335 0.937 -4.508
H 1.922 1.555 -1.374
H -0.899 1.866 -0.901
H 0.383 3.968 -1.465